Computed isomers (isolated molecules, 298.15 K, ±1 kJ/mol)

**C9H14F2O**

{"isomer": "CC(C)(C)/C=C/[C@@H](C=O)C(F)F", "delta_h_relative_to_the_lowest_isomer_listed_kj_per_mol": 0.0}
{"isomer": "CC(C)(C)/C=C\\[C@@H](C=O)C(F)F", "delta_h_relative_to_the_lowest_isomer_listed_kj_per_mol": 18.2}

**C5H8N2O5S**

{"isomer": "CS[C@@]1([N+](=O)[O-])OCC[C@H]1[N+](=O)[O-]", "delta_h_relative_to_the_lowest_isomer_listed_kj_per_mol": 0.0}
{"isomer": "CS[C@@]1([N+](=O)[O-])OCC[C@@H]1[N+](=O)[O-]", "delta_h_relative_to_the_lowest_isomer_listed_kj_per_mol": 8.0}

**C7H9F3N2O2**

{"isomer": "CO/C(COC(F)(F)F)=N/CCC#N", "delta_h_relative_to_the_lowest_isomer_listed_kj_per_mol": 0.0}
{"isomer": "CO/C(COC(F)(F)F)=N\\CCC#N", "delta_h_relative_to_the_lowest_isomer_listed_kj_per_mol": 11.0}

**C6H10BrN**

{"isomer": "CC(C)[C@@H](Br)CC#N", "delta_h_relative_to_the_lowest_isomer_listed_kj_per_mol": 0.0}
{"isomer": "N#CCCCCCBr", "delta_h_relative_to_the_lowest_isomer_listed_kj_per_mol": 8.9}
{"isomer": "N[C@@H]1CCC=C[C@H]1Br", "delta_h_relative_to_the_lowest_isomer_listed_kj_per_mol": 21.9}
{"isomer": "N[C@@H]1C=CCC[C@H]1Br", "delta_h_relative_to_the_lowest_isomer_listed_kj_per_mol": 22.4}
{"isomer": "C=CC/C(CBr)=N\\C", "delta_h_relative_to_the_lowest_isomer_listed_kj_per_mol": 114.6}
{"isomer": "C=C[C@@H](C)N/C=C\\Br", "delta_h_relative_to_the_lowest_isomer_listed_kj_per_mol": 119.8}
{"isomer": "Br/C=N\\CC1CCC1", "delta_h_relative_to_the_lowest_isomer_listed_kj_per_mol": 125.5}
{"isomer": "CC(C)/C=C/C=N/Br", "delta_h_relative_to_the_lowest_isomer_listed_kj_per_mol": 138.7}
{"isomer": "BrC/N=C/CC1CC1", "delta_h_relative_to_the_lowest_isomer_listed_kj_per_mol": 147.0}
{"isomer": "C=C(/C=C/Br)N(C)C", "delta_h_relative_to_the_lowest_isomer_listed_kj_per_mol": 147.7}
{"isomer": "C=C[C@@H]1CCN(Br)C1", "delta_h_relative_to_the_lowest_isomer_listed_kj_per_mol": 160.1}
{"isomer": "CN(C)CC#CCBr", "delta_h_relative_to_the_lowest_isomer_listed_kj_per_mol": 222.1}